Calculated conformers (gas phase, atoms numbered as in the SMILES, hydrogens last, machine-learned potential, ±0.004 eV)

N#CC[C@@H]1N[C@@H]1C(N)=O:

conformer: shape | energy above the lowest (eV)
1: C2-C3-C4-N5 -82°; N5-C6-C7-N8 2°; C6-C7-N8-H15 11° | 0.000
2: C2-C3-C4-N5 153°; N5-C6-C7-N8 166°; C6-C7-N8-H15 172°; hydrogen bond N5-H···O9 2.28 Å | 0.001
3: C2-C3-C4-N5 -82°; N5-C6-C7-N8 163°; C6-C7-N8-H15 -179° | 0.059
4: C2-C3-C4-N5 154°; N5-C6-C7-N8 159°; C6-C7-N8-H15 170° | 0.143

N#CC[C@@H]1N[C@H]1C(N)=O:

1: C2-C3-C4-N5 147°; N5-C6-C7-N8 -163°; C6-C7-N8-H15 -173°; hydrogen bond N5-H···O9 2.26 Å | 0.000
2: C2-C3-C4-N5 35°; N5-C6-C7-N8 5°; C6-C7-N8-H15 -14° | 0.048
3: C2-C3-C4-N5 -86°; N5-C6-C7-N8 -159°; C6-C7-N8-H15 179° | 0.053
4: C2-C3-C4-N5 -77°; N5-C6-C7-N8 7°; C6-C7-N8-H15 -177° | 0.101
5: C2-C3-C4-N5 162°; N5-C6-C7-N8 11°; C6-C7-N8-H15 -16° | 0.141

CC(=O)CC1=CCC[C@@H]1[Si](C)(C)C:

1: C1-C2-C4-C5 74°; C2-C4-C5-C6 -124°; C8-C9-Si10-C11 -50° | 0.000
2: C1-C2-C4-C5 51°; C2-C4-C5-C6 -111°; C8-C9-Si10-C11 -72° | 0.038
3: C1-C2-C4-C5 -177°; C2-C4-C5-C6 -119°; C8-C9-Si10-C11 -52° | 0.041
4: C1-C2-C4-C5 -81°; C2-C4-C5-C6 -30°; C8-C9-Si10-C11 65° | 0.060
5: C1-C2-C4-C5 -55°; C2-C4-C5-C6 96°; C8-C9-Si10-C11 50° | 0.069

O=C[C@@H]1CS[C@@H]2CCC[C@H]2C1:

1: O1-C2-C3-C4 147°; C2 on C3 axial; C7 on C6 equatorial; C9 on C10 equatorial | 0.000
2: O1-C2-C3-C4 -27°; C2 on C3 axial; C7 on C6 equatorial; C9 on C10 equatorial | 0.060
3: O1-C2-C3-C4 120° | 0.211
4: O1-C2-C3-C4 -121° | 0.245

O=C[C@@H]1CS[C@H]2CCC[C@@H]2C1:

1: O1-C2-C3-C4 1°; C2 on C3 equatorial; C7 on C6 equatorial; C9 on C10 equatorial | 0.000
2: O1-C2-C3-C4 -118°; C2 on C3 equatorial; C7 on C6 equatorial; C9 on C10 equatorial | 0.045

C=C[C@@H](O/C=C\c1ccco1)c1ccc(N)cc1:

1: C1-C2-C3-O4 -131°; C2-C3-O4-C5 -167°; C3-O4-C5-C6 -168°; C5-C6-C7-C8 0°; C2-C3-C12-C13 99° | 0.000
2: C1-C2-C3-O4 3°; C2-C3-O4-C5 -169°; C3-O4-C5-C6 -166°; C5-C6-C7-C8 1°; C2-C3-C12-C13 -63° | 0.017
3: C1-C2-C3-O4 122°; C2-C3-O4-C5 -173°; C3-O4-C5-C6 -174°; C5-C6-C7-C8 -1°; C2-C3-C12-C13 -82° | 0.023
4: C1-C2-C3-O4 123°; C2-C3-O4-C5 -66°; C3-O4-C5-C6 179°; C5-C6-C7-C8 4°; C2-C3-C12-C13 97° | 0.030
5: C1-C2-C3-O4 0°; C2-C3-O4-C5 78°; C3-O4-C5-C6 -166°; C5-C6-C7-C8 -1°; C2-C3-C12-C13 162° | 0.053